Conformers, computed (isolated molecules, atoms numbered as in the SMILES, hydrogens last, ±0.4 kJ/mol)

**NC(=O)[C@@H]1SCC[C@@]2([C@H](N)c3ncn[nH]3)COC[C@@H]12**

| conformer | shape | ΔE (kJ/mol) |
| --- | --- | --- |
| 1 | H20-N1-C2-O3 176°; N1-C2-C4-S5 6°; C7-C8-C9-N10 77°; C8-C9-N10-H28 -94°; C8-C9-C11-N12 104°; hydrogen bond N15-H···O3 1.90 Å | 0.0 |
| 2 | H20-N1-C2-O3 -1°; N1-C2-C4-S5 -5°; C7-C8-C9-N10 -55°; C8-C9-N10-H28 175°; C8-C9-C11-N12 168°; hydrogen bond N10-H···O3 2.11 Å; hydrogen bond N15-H···O17 1.87 Å | 1.0 |
| 3 | H20-N1-C2-O3 -167°; N1-C2-C4-S5 -55°; C7-C8-C9-N10 175°; C8-C9-N10-H28 163°; C8-C9-C11-N12 -83° | 4.6 |
| 4 | H20-N1-C2-O3 -166°; N1-C2-C4-S5 -57°; C7-C8-C9-N10 53°; C8-C9-N10-H28 158°; C8-C9-C11-N12 84° | 9.7 |

**C/C=C\[C@@H](O)c1ccc(N)cc1**

| conformer | shape | ΔE (kJ/mol) |
| --- | --- | --- |
| 1 | C2-C3-C4-O5 120°; C3-C4-O5-H19 -46°; C3-C4-C6-C7 77°; C8-C9-N10-H22 -29° | 0.0 |
| 2 | C2-C3-C4-O5 133°; C3-C4-O5-H19 169°; C3-C4-C6-C7 -72°; C8-C9-N10-H22 156° | 0.3 |
| 3 | C2-C3-C4-O5 152°; C3-C4-O5-H19 171°; C3-C4-C6-C7 114°; C8-C9-N10-H22 155° | 1.0 |
| 4 | C2-C3-C4-O5 165°; C3-C4-O5-H19 170°; C3-C4-C6-C7 132°; C8-C9-N10-H22 27° | 1.6 |
| 5 | C2-C3-C4-O5 -16°; C3-C4-O5-H19 169°; C3-C4-C6-C7 124°; C8-C9-N10-H22 -156° | 6.7 |

**O=C1NC[C@@H]1C1CCC1**

| conformer | shape | ΔE (kJ/mol) |
| --- | --- | --- |
| 1 | C4-C5-C6-C7 -56° | 0.0 |
| 2 | C4-C5-C6-C7 61° | 2.7 |
| 3 | C4-C5-C6-C7 79° | 3.1 |
| 4 | C4-C5-C6-C7 -161° | 3.6 |
| 5 | C4-C5-C6-C7 84° | 4.8 |

**C[C@@H](c1nncs1)[C@@]12CCCS[C@@H]1CCNNC2**

| conformer | shape | ΔE (kJ/mol) |
| --- | --- | --- |
| 1 | C1-C2-C3-N4 53°; C1-C2-C8-C9 67°; C2 on C8 axial; C18 on C8 equatorial; C14 on C13 axial | 0.0 |
| 2 | C1-C2-C3-N4 -154°; C1-C2-C8-C9 42°; C2 on C8 axial; C18 on C8 equatorial; C14 on C13 axial | 2.4 |
| 3 | C1-C2-C3-N4 72°; C1-C2-C8-C9 64°; C2 on C8 axial; C18 on C8 equatorial; C14 on C13 axial; hydrogen bond N17-H···N4 2.28 Å | 4.2 |
| 4 | C1-C2-C3-N4 39°; C1-C2-C8-C9 45°; C2 on C8 axial; C18 on C8 equatorial; C14 on C13 axial | 4.5 |
| 5 | C1-C2-C3-N4 -148°; C1-C2-C8-C9 43°; C2 on C8 axial; C18 on C8 equatorial; C14 on C13 axial | 11.6 |